# Enthalpies of isomers of C6H11NOS, computed (gas phase, 298.15 K, ±0.8 kJ/mol)

isomer	ΔH relative to the lowest isomer listed (kJ/mol)
C/N=C(/CSC)[C@H]1CO1	3
C/N=C(\CSC)[C@H]1CO1	0